Bond dissociation enthalpy by substituent (calculated, gas phase, 298.15 K, ±1.6 kJ/mol)

substituent: molecule; product; bond dissociation enthalpy (kJ/mol)
- H: NCC[SiH3]; [CH2]CN + [SiH3]; 361
- 4-(trifluoromethyl)phenyl: NCC[SiH2]c1ccc(C(F)(F)F)cc1; [CH2]CN + FC(F)(F)c1ccc([SiH2])cc1; 366
- amino: NCC[SiH2]N; [CH2]CN + N[SiH2]; 371
- cyano: N#C[SiH2]CCN; N#C[SiH2] + [CH2]CN; 378
- acetamido: CC(=O)N[SiH2]CCN; CC(=O)N[SiH2] + [CH2]CN; 379
- hydroxy: NCC[SiH2]O; [CH2]CN + O[SiH2]; 389